## Calculated reaction energies (isolated molecules, 298.15 K, ±0.7 kcal/mol)

reaction	ΔH (kcal/mol)	Gibbs energy of reaction (kcal/mol)
NC(=O)c1c[nH]c(C=O)n1 + hydroxylamine (NO) -> NC(=O)c1c[nH]c(C=NO)n1 + water (O)	-14.3	-12.6
NC(=O)c1c[nH]c(C=O)n1 + hydrogen peroxide (OO) -> NC(=O)c1c[nH]c(C(=O)O)n1 + water (O)	-85.7	-84.4
NC(=O)c1c[nH]c(C=O)n1 + hydrogen ([H][H]) -> NC(=O)c1c[nH]c(CO)n1	-14.9	-6.7
NC(=O)c1c[nH]c(C=O)n1 + nitric acid (O[N+](=O)[O-]) -> NC(=O)c1nc(C=O)[nH]c1[N+](=O)[O-] + water (O)	-17.4	-15.9
NC(=O)c1c[nH]c(N)n1 + nitric acid (O[N+](=O)[O-]) -> NC(=O)c1nc(N)[nH]c1[N+](=O)[O-] + water (O)	-22.1	-20.0
NC(=O)c1c[nH]c(N)n1 + chlorine (ClCl) -> NC(=O)c1nc(N)[nH]c1Cl + hydrogen chloride (Cl)	-24.4	-24.0
NC(=O)c1c[nH]c(N)n1 + methane (C) -> Cc1c[nH]c(N)n1 + formamide (NC=O)	12.1	9.6
NC(=O)c1c[nH]c(N)n1 + water (O) -> ammonia (N) + Nc1nc(C(=O)O)c[nH]1	3.4	4.0
NC(=O)c1nc(-c2ccccc2)c[nH]1 + nitric acid (O[N+](=O)[O-]) -> NC(=O)c1nc(-c2ccc([N+](=O)[O-])cc2)c[nH]1 + water (O)	-31.1	-29.6
NC(=O)c1nc(-c2ccccc2)c[nH]1 + nitric acid (O[N+](=O)[O-]) -> NC(=O)c1nc(-c2ccccc2)c([N+](=O)[O-])[nH]1 + water (O)	-24.2	-22.5
NC(=O)c1nc(-c2ccccc2)c[nH]1 + chlorine (ClCl) -> NC(=O)c1nc(-c2ccccc2Cl)c[nH]1 + hydrogen chloride (Cl)	-28.3	-27.5
NC(=O)c1nc(-c2ccccc2)c[nH]1 + methane (C) -> Cc1nc(-c2ccccc2)c[nH]1 + formamide (NC=O)	12.4	9.2